## Vibrations, calculated (gas phase, harmonic)

### CS(=O)(=O)[C@H]1C[C@H]1/C=C/B(O)O, C6H11BO4S

Frequencies (harmonic, cm-1): 32, 45, 62, 110, 117, 168, 203, 226, 250, 291, 312, 350, 356, 420, 478, 503, 506, 529, 550, 592, 665, 693, 788, 816, 846, 853, 869, 931, 968, 978, 1011, 1016, 1028, 1038, 1080, 1089, 1126, 1162, 1181, 1211, 1270, 1328, 1340, 1355, 1366, 1378, 1408, 1440, 1461, 1465, 1488, 1690, 3058, 3135, 3153, 3153, 3166, 3169, 3170, 3190, 3252, 3856, 3886
Zero-point energy: 470.3 kJ/mol
Entropy at 298.15 K (vibrations below 60 cm^-1 counted as 60): 475.3 J/(mol K)
Rotational constants (GHz): 1.602, 0.401, 0.366

### CS(=O)(=O)[C@H]1C[C@@H]1/C=C/B(O)O, C6H11BO4S

Frequencies (harmonic, cm-1): 31, 49, 54, 89, 123, 149, 195, 220, 231, 285, 318, 344, 378, 412, 472, 502, 510, 520, 538, 563, 652, 715, 780, 829, 837, 885, 907, 950, 964, 977, 988, 1014, 1015, 1035, 1080, 1096, 1126, 1163, 1184, 1216, 1256, 1290, 1339, 1352, 1366, 1381, 1422, 1432, 1462, 1463, 1486, 1691, 3062, 3122, 3135, 3147, 3168, 3176, 3183, 3189, 3247, 3864, 3896
Zero-point energy: 469.6 kJ/mol
Entropy at 298.15 K (vibrations below 60 cm^-1 counted as 60): 480.3 J/(mol K)
Rotational constants (GHz): 2.121, 0.294, 0.287

### FC(F)(F)c1ccnc(C2CC2)n1, C8H7F3N2

Frequencies (harmonic, cm-1): 26, 68, 114, 115, 148, 226, 297, 333, 338, 393, 427, 472, 544, 571, 617, 676, 719, 754, 795, 814, 842, 861, 865, 923, 948, 1007, 1009, 1059, 1078, 1093, 1119, 1135, 1168, 1206, 1212, 1214, 1222, 1237, 1260, 1365, 1396, 1463, 1468, 1489, 1511, 1624, 1628, 3153, 3155, 3182, 3215, 3242, 3245, 3258
Zero-point energy: 378.6 kJ/mol
Entropy at 298.15 K (vibrations below 60 cm^-1 counted as 60): 432.5 J/(mol K)
Rotational constants (GHz): 1.336, 0.574, 0.447

### NCCOC(=O)C(O)O, C4H9NO4

Frequencies (harmonic, cm-1): 56, 102, 130, 154, 228, 274, 323, 334, 365, 394, 431, 540, 559, 596, 694, 799, 859, 889, 928, 962, 1030, 1067, 1073, 1112, 1142, 1227, 1250, 1304, 1315, 1335, 1344, 1409, 1438, 1445, 1503, 1510, 1532, 1656, 1791, 3013, 3087, 3099, 3112, 3153, 3497, 3586, 3602, 3775
Zero-point energy: 388.9 kJ/mol
Entropy at 298.15 K (vibrations below 60 cm^-1 counted as 60): 398.1 J/(mol K)
Rotational constants (GHz): 2.817, 1.167, 1.035

### COCC[C@H](O)[C@@H](O)c1ccc(N)cc1, C11H17NO3

Frequencies (harmonic, cm-1): 30, 43, 53, 78, 95, 130, 163, 182, 224, 248, 268, 274, 315, 325, 345, 387, 415, 428, 460, 481, 513, 539, 549, 573, 590, 649, 652, 744, 810, 831, 840, 844, 867, 920, 954, 970, 977, 1032, 1039, 1073, 1090, 1105, 1118, 1142, 1149, 1164, 1188, 1194, 1217, 1231, 1238, 1264, 1288, 1296, 1303, 1341, 1346, 1354, 1361, 1398, 1423, 1443, 1456, 1471, 1474, 1485, 1501, 1513, 1530, 1562, 1636, 1658, 1676, 2978, 2986, 2996, 3006, 3026, 3048, 3066, 3100, 3147, 3164, 3169, 3181, 3198, 3562, 3664, 3754, 3787
Zero-point energy: 719.9 kJ/mol
Entropy at 298.15 K (vibrations below 60 cm^-1 counted as 60): 520.6 J/(mol K)
Rotational constants (GHz): 1.071, 0.281, 0.248

### CC(C)(C)CC(=O)c1ccncc1S(=O)(=O)Nc1nnc[nH]1, C13H17N5O3S

Frequencies (harmonic, cm-1): 23, 27, 32, 43, 49, 77, 108, 119, 158, 170, 182, 199, 223, 230, 244, 256, 281, 306, 316, 317, 333, 343, 368, 376, 397, 400, 427, 453, 474, 553, 576, 580, 593, 600, 665, 675, 682, 727, 750, 768, 783, 815, 833, 836, 853, 900, 916, 938, 953, 957, 961, 965, 966, 1007, 1032, 1032, 1055, 1057, 1064, 1067, 1108, 1130, 1184, 1202, 1206, 1226, 1246, 1253, 1271, 1294, 1308, 1322, 1357, 1382, 1392, 1402, 1405, 1423, 1426, 1438, 1443, 1485, 1488, 1492, 1497, 1508, 1511, 1516, 1529, 1558, 1591, 1603, 1626, 1756, 3006, 3023, 3028, 3036, 3043, 3096, 3100, 3104, 3109, 3134, 3141, 3182, 3200, 3202, 3281, 3456, 3647
Zero-point energy: 804.2 kJ/mol
Entropy at 298.15 K (vibrations below 60 cm^-1 counted as 60): 623.5 J/(mol K)
Rotational constants (GHz): 0.441, 0.178, 0.159